## Enthalpies of homolysis of CC(C)COC(=O)OCc1ccncc1, calculated (isolated molecules, 298.15 K, from a machine-learned potential, ±0.6 kcal/mol)

{"bond": "C-H", "radicals_formed": "CC(C)COC(=O)OCc1[c]cncc1 + hydrogen atom ([H])", "enthalpy_of_homolysis_kcal_per_mol": 113.5}
{"bond": "C-H", "radicals_formed": "CC(C)COC(=O)OCc1c[c]ncc1 + hydrogen atom ([H])", "enthalpy_of_homolysis_kcal_per_mol": 107.4}
{"bond": "C-O", "radicals_formed": "CC(C)C[O] + O=[C]OCc1ccncc1", "enthalpy_of_homolysis_kcal_per_mol": 102.9}
{"bond": "C-H", "radicals_formed": "[CH2]C(C)COC(=O)OCc1ccncc1 + hydrogen atom ([H])", "enthalpy_of_homolysis_kcal_per_mol": 101.9}
{"bond": "C-O", "radicals_formed": "CC(C)CO[C]=O + [O]Cc1ccncc1", "enthalpy_of_homolysis_kcal_per_mol": 101.8}
{"bond": "C-C", "radicals_formed": "[CH2]OC(=O)OCC(C)C + [c]1ccncc1", "enthalpy_of_homolysis_kcal_per_mol": 101.4}
{"bond": "C-H", "radicals_formed": "CC(C)[CH]OC(=O)OCc1ccncc1 + hydrogen atom ([H])", "enthalpy_of_homolysis_kcal_per_mol": 99.1}
{"bond": "C-H", "radicals_formed": "C[C](C)COC(=O)OCc1ccncc1 + hydrogen atom ([H])", "enthalpy_of_homolysis_kcal_per_mol": 97.0}
{"bond": "C-O", "radicals_formed": "[CH2]C(C)C + [O]C(=O)OCc1ccncc1", "enthalpy_of_homolysis_kcal_per_mol": 91.6}
{"bond": "C-C", "radicals_formed": "isopropyl radical (C[CH]C) + [CH2]OC(=O)OCc1ccncc1", "enthalpy_of_homolysis_kcal_per_mol": 89.5}
{"bond": "C-C", "radicals_formed": "methyl radical ([CH3]) + C[CH]COC(=O)OCc1ccncc1", "enthalpy_of_homolysis_kcal_per_mol": 89.3}
{"bond": "C-H", "radicals_formed": "CC(C)COC(=O)O[CH]c1ccncc1 + hydrogen atom ([H])", "enthalpy_of_homolysis_kcal_per_mol": 86.3}
{"bond": "C-O", "radicals_formed": "CC(C)COC([O])=O + [CH2]c1ccncc1", "enthalpy_of_homolysis_kcal_per_mol": 76.8}